**Bonds broken and formed (calculated, gas phase, 298.15 K, bond dissociation enthalpies in kJ/mol, ±1.9 kJ/mol)**

N#CCOCCl + ClCl -> Cl + N#CC(Cl)OCCl; broken H-C in N#CCOCCl 378.8, Cl-Cl in ClCl 242.0; formed H-Cl in Cl 431.1, C-Cl in N#CC(Cl)OCCl 295.3; ΔH 620.8 - 726.4 = -105.6 kJ/mol

N#Cc1cccnc1 + Br -> N#Cc1cncc(Br)c1 + [H][H]; broken C-H in N#Cc1cccnc1 476.5, Br-H in Br 364.7; formed C-Br in N#Cc1cncc(Br)c1 339.7, H-H in [H][H] 435.4; ΔH 841.2 - 775.1 = 66.1 kJ/mol

N#CCCC(=O)O + Cl -> N#CCCC(=O)Cl + O; broken C-O in N#CCCC(=O)O 460.6, Cl-H in Cl 431.1; formed C-Cl in N#CCCC(=O)Cl 351.9, O-H in O 496.4; ΔH 891.7 - 848.3 = 43.4 kJ/mol